## Enthalpies of homolysis, computed (isolated molecules, 298.15 K, machine-learned potential, ±0.5 kcal/mol)

### CC1CC(=O)NC1=O

| bond | radicals formed | enthalpy of homolysis (kcal/mol) |
| --- | --- | --- |
| N-H | CC1CC(=O)[N]C1=O + [H] | 122.5 |
| C-H | [CH2]C1CC(=O)NC1=O + [H] | 102.3 |
| C-H | CC1[CH]C(=O)NC1=O + [H] | 95.2 |
| C-H | C[C]1CC(=O)NC1=O + [H] | 90.1 |
| C-C | [CH3] + O=C1[CH]CC(=O)N1 | 84.7 |

### CCC1C(=O)NC(=O)C1C(F)F

| bond | radicals formed | enthalpy of homolysis (kcal/mol) |
| --- | --- | --- |
| N-H | CCC1C(=O)[N]C(=O)C1C(F)F + [H] | 123.7 |
| C-F | CCC1C(=O)NC(=O)C1[CH]F + [F] | 121.0 |
| C-H | CCC1C(=O)NC(=O)C1[C](F)F + [H] | 103.4 |
| C-H | [CH2]CC1C(=O)NC(=O)C1C(F)F + [H] | 101.5 |
| C-H | C[CH]C1C(=O)NC(=O)C1C(F)F + [H] | 99.2 |
| C-H | CCC1[C](C(F)F)C(=O)NC1=O + [H] | 95.1 |
| C-H | CC[C]1C(=O)NC(=O)C1C(F)F + [H] | 91.9 |
| C-C | [CH3] + [CH2]C1C(=O)NC(=O)C1C(F)F | 90.7 |
| C-C | CCC1[CH]C(=O)NC1=O + F[CH]F | 88.7 |
| C-C | [CH2]C + O=C1[CH]C(C(F)F)C(=O)N1 | 86.0 |

### CCC1C(=O)NC(=O)C1C(N)=O

| bond | radicals formed | enthalpy of homolysis (kcal/mol) |
| --- | --- | --- |
| N-H | CCC1C(=O)[N]C(=O)C1C(N)=O + [H] | 122.4 |
| N-H | CCC1C(=O)NC(=O)C1C([NH])=O + [H] | 114.9 |
| C-N | CCC1C(=O)NC(=O)C1[C]=O + [NH2] | 104.7 |
| C-H | [CH2]CC1C(=O)NC(=O)C1C(N)=O + [H] | 101.3 |
| C-H | C[CH]C1C(=O)NC(=O)C1C(N)=O + [H] | 99.2 |
| C-H | CC[C]1C(=O)NC(=O)C1C(N)=O + [H] | 91.6 |
| C-C | [CH3] + [CH2]C1C(=O)NC(=O)C1C(N)=O | 90.8 |
| C-H | CCC1[C](C(N)=O)C(=O)NC1=O + [H] | 89.6 |
| C-C | [CH2]C + NC(=O)C1[CH]C(=O)NC1=O | 85.9 |
| C-C | CCC1[CH]C(=O)NC1=O + N[C]=O | 84.2 |

### CN(C)C1C(=O)NC(=O)C1N

| bond | radicals formed | enthalpy of homolysis (kcal/mol) |
| --- | --- | --- |
| N-H | CN(C)C1C(=O)[N]C(=O)C1N + [H] | 104.7 |
| N-H | CN(C)C1C(=O)NC(=O)C1[NH] + [H] | 101.4 |
| C-H | [CH2]N(C)C1C(=O)NC(=O)C1N + [H] | 93.3 |
| C-N | CN(C)C1[CH]C(=O)NC1=O + [NH2] | 81.7 |
| C-H | CN(C)[C]1C(=O)NC(=O)C1N + [H] | 78.7 |
| C-H | CN(C)C1[C](N)C(=O)NC1=O + [H] | 77.7 |
| C-N | [CH3] + C[N]C1C(=O)NC(=O)C1N | 77.6 |
| C-N | C[N]C + NC1[CH]C(=O)NC1=O | 74.4 |

### COC(=O)C1C(=O)NC(=O)C1C(=O)O

| bond | radicals formed | enthalpy of homolysis (kcal/mol) |
| --- | --- | --- |
| N-H | COC(=O)C1C(=O)[N]C(=O)C1C(=O)O + [H] | 123.8 |
| O-H | COC(=O)C1C(=O)NC(=O)C1C([O])=O + [H] | 112.8 |
| C-O | COC(=O)C1C(=O)NC(=O)C1[C]=O + [OH] | 111.6 |
| C-O | C[O] + O=[C]C1C(=O)NC(=O)C1C(=O)O | 103.2 |
| C-H | [CH2]OC(=O)C1C(=O)NC(=O)C1C(=O)O + [H] | 100.5 |
| C-H | COC(=O)[C]1C(=O)NC(=O)C1C(=O)O + [H] | 96.0 |
| C-H | COC(=O)C1[C](C(=O)O)C(=O)NC1=O + [H] | 92.1 |
| C-O | [CH3] + [O]C(=O)C1C(=O)NC(=O)C1C(=O)O | 91.6 |
| C-C | CO[C]=O + O=C1[CH]C(C(=O)O)C(=O)N1 | 87.7 |
| C-C | COC(=O)C1[CH]C(=O)NC1=O + O=[C]O | 87.1 |

### COC(=O)C1C(=O)NC(=O)C1CN

| bond | radicals formed | enthalpy of homolysis (kcal/mol) |
| --- | --- | --- |
| N-H | COC(=O)C1C(=O)[N]C(=O)C1CN + [H] | 122.7 |
| C-O | C[O] + NCC1C(=O)NC(=O)C1[C]=O | 101.7 |
| N-H | COC(=O)C1C(=O)NC(=O)C1C[NH] + [H] | 100.8 |
| C-H | [CH2]OC(=O)C1C(=O)NC(=O)C1CN + [H] | 100.0 |
| C-H | COC(=O)C1[C](CN)C(=O)NC1=O + [H] | 93.6 |
| C-H | COC(=O)[C]1C(=O)NC(=O)C1CN + [H] | 93.2 |
| C-H | COC(=O)C1C(=O)NC(=O)C1[CH]N + [H] | 93.0 |
| C-O | [CH3] + NCC1C(=O)NC(=O)C1C([O])=O | 89.7 |
| C-N | [CH2]C1C(=O)NC(=O)C1C(=O)OC + [NH2] | 88.5 |
| C-C | CO[C]=O + NCC1[CH]C(=O)NC1=O | 87.7 |
| C-C | COC(=O)C1[CH]C(=O)NC1=O + [CH2]N | 81.6 |

### COC(=O)C1C(=O)NC(=O)C1c1ccc(C)cc1

| bond | radicals formed | enthalpy of homolysis (kcal/mol) |
| --- | --- | --- |
| N-H | COC(=O)C1C(=O)[N]C(=O)C1c1ccc(C)cc1 + [H] | 121.8 |
| C-H | COC(=O)C1C(=O)NC(=O)C1c1c[c]c(C)cc1 + [H] | 112.7 |
| C-H | COC(=O)C1C(=O)NC(=O)C1c1[c]cc(C)cc1 + [H] | 112.1 |
| C-C | COC(=O)C1C(=O)NC(=O)C1c1cc[c]cc1 + [CH3] | 103.7 |
| C-O | C[O] + Cc1ccc(C2C(=O)NC(=O)C2[C]=O)cc1 | 102.3 |
| C-H | [CH2]OC(=O)C1C(=O)NC(=O)C1c1ccc(C)cc1 + [H] | 100.2 |
| C-C | COC(=O)C1[CH]C(=O)NC1=O + Cc1cc[c]cc1 | 99.2 |
| C-H | COC(=O)[C]1C(=O)NC(=O)C1c1ccc(C)cc1 + [H] | 93.2 |
| C-O | [CH3] + Cc1ccc(C2C(=O)NC(=O)C2C([O])=O)cc1 | 90.2 |
| C-H | [CH2]c1ccc(C2C(=O)NC(=O)C2C(=O)OC)cc1 + [H] | 89.6 |
| C-C | CO[C]=O + Cc1ccc(C2[CH]C(=O)NC2=O)cc1 | 86.3 |
| C-H | COC(=O)C1[C](c2ccc(C)cc2)C(=O)NC1=O + [H] | 81.3 |

### COC(=O)C1CC(=O)NC1=O

| bond | radicals formed | enthalpy of homolysis (kcal/mol) |
| --- | --- | --- |
| N-H | COC(=O)C1CC(=O)[N]C1=O + [H] | 124.0 |
| C-O | C[O] + O=[C]C1CC(=O)NC1=O | 102.2 |
| C-H | [CH2]OC(=O)C1CC(=O)NC1=O + [H] | 100.2 |
| C-H | COC(=O)C1[CH]C(=O)NC1=O + [H] | 96.9 |
| C-H | COC(=O)[C]1CC(=O)NC1=O + [H] | 92.4 |
| C-O | [CH3] + [O]C(=O)C1CC(=O)NC1=O | 90.3 |
| C-C | CO[C]=O + O=C1[CH]CC(=O)N1 | 85.7 |